# Calculated tautomeric equilibria (gas phase, 298.15 K, ±0.5 kcal/mol)

tautomer A	tautomer B	ΔH (A to B) (kcal/mol)	ΔG (A to B) (kcal/mol)	B at equilibrium (%)
CS(=O)(=O)C1=NC(=S)CS1	CS(=O)(=O)c1nc(S)cs1	-11.6	-11.8	>99
CSC1=CSC(=C(C)C)N1	CSc1csc(C(C)C)n1	-20.6	-19.3	>99